Tautomeric equilibria, computed (isolated molecules, 298.15 K, ±1.9 kJ/mol)

tautomer A: tautomer B | ΔH (A to B) (kJ/mol) | ΔG (A to B) (kJ/mol)
OC=C1CN(CO)CCO1: O=CC1CN(CO)CCO1 | -23.4 | -25.5
OC=C1CN(F)CCO1: O=CC1CN(F)CCO1 | -20.4 | -22.5
OC=C1CN(S)CCO1: O=CC1CN(S)CCO1 | -42.4 | -43.4
OC=C1CN(c2ccccc2)CCO1: O=CC1CN(c2ccccc2)CCO1 | -35.1 | -34.2
O=CN1CCOC(=C(O)O)C1: O=CN1CCOC(C(=O)O)C1 | -98.2 | -95.1
[O-][N+](O)=C1CN(CO)CCO1: O=[N+]([O-])C1CN(CO)CCO1 | -53.2 | -52.0
[O-][N+](O)=C1CN(Cl)CCO1: O=[N+]([O-])C1CN(Cl)CCO1 | -49.9 | -48.2
[O-][N+](O)=C1CN(S)CCO1: O=[N+]([O-])C1CN(S)CCO1 | -69.0 | -66.3
[O-][N+](O)=C1CN(c2ccccc2)CCO1: O=[N+]([O-])C1CN(c2ccccc2)CCO1 | -67.9 | -65.4
[O-][N+](O)=C1CNCCO1: O=[N+]([O-])C1CNCCO1 | -65.8 | -63.8
C#CC1CCN(C(=C)O)C1: C#CC1CCN(C(C)=O)C1 | -102.2 | -102.6
C#CC1CCN(C(=N)O)C1: C#CC1CCN(C(N)=O)C1 | -62.4 | -62.1